Geometry (computed, isolated molecules, Å, at the energy minimum)

NCCC(=O)/C=C\Cc1ccccc1, C12H15NO

Rotational constants (GHz): 1.572, 0.306, 0.270

29
NCCC(=O)/C=C\Cc1ccccc1 C12H15NO
N -0.6626 3.3245 2.5305
C 0.4097 2.6402 3.2489
C 0.2228 1.1388 3.1584
C 0.4063 0.5935 1.7595
O 0.6749 1.3250 0.8215
C 0.2277 -0.8716 1.6258
C 0.6237 -1.6289 0.5924
C 1.3121 -1.1873 -0.6646
C 0.3441 -1.2290 -1.8256
C 0.3134 -2.3155 -2.6966
C -0.6030 -2.3604 -3.7432
C -1.4997 -1.3151 -3.9273
C -1.4754 -0.2260 -3.0605
C -0.5615 -0.1838 -2.0149
H -0.6297 4.3166 2.7203
H -0.5119 3.2097 1.5368
H 0.3578 2.9341 4.2968
H 1.4095 2.8955 2.8827
H -0.7813 0.8661 3.4943
H 0.9250 0.6142 3.8131
H -0.2458 -1.3597 2.4690
H 0.4123 -2.6919 0.6517
H 2.1363 -1.8738 -0.8666
H 1.7090 -0.1835 -0.5486
H 1.0148 -3.1291 -2.5598
H -0.6125 -3.2079 -4.4142
H -2.2104 -1.3464 -4.7408
H -2.1686 0.5917 -3.2007
H -0.5370 0.6601 -1.3378

Cc1nnnc(N)c1NC(=O)c1c(N)cccc1C#CC(F)F, C14H12F2N6O

Rotational constants (GHz): 0.314, 0.208, 0.145

35
Cc1nnnc(N)c1NC(=O)c1c(N)cccc1C#CC(F)F C14H12F2N6O
C 0.9974 1.2985 2.9528
C 2.0050 0.3705 2.3529
N 3.1977 0.3138 2.9640
N 4.1508 -0.4480 2.4667
N 3.9695 -1.1570 1.3784
C 2.7957 -1.1376 0.7214
N 2.7630 -1.8262 -0.4527
C 1.7345 -0.3687 1.2127
N 0.4932 -0.2044 0.5718
C -0.2490 -1.1673 -0.0301
O 0.0897 -2.3507 -0.0063
C -1.5136 -0.7247 -0.6846
C -2.6150 -1.6087 -0.6689
N -2.5650 -2.8224 -0.0326
C -3.8217 -1.2013 -1.2622
C -3.9370 0.0227 -1.8861
C -2.8517 0.8905 -1.9405
C -1.6504 0.5214 -1.3411
C -0.5651 1.4498 -1.4432
C 0.3230 2.2649 -1.5111
C 1.4773 3.1597 -1.5153
F 1.9559 3.2815 -0.2478
F 1.1244 4.3961 -1.9357
H 0.8266 2.1570 2.2992
H 0.0429 0.7965 3.1098
H 1.3775 1.6630 3.9016
H 3.5860 -2.3931 -0.5833
H 1.8848 -2.2841 -0.6555
H 0.1061 0.7245 0.6024
H -3.3079 -3.4614 -0.2486
H -1.6486 -3.2265 0.0716
H -4.6670 -1.8759 -1.2277
H -4.8743 0.3043 -2.3438
H -2.9215 1.8437 -2.4415
H 2.2868 2.7995 -2.1467

CSC/C=N/CC(C)C, C7H15NS

Rotational constants (GHz): 2.623, 0.627, 0.554

24
CSC/C=N/CC(C)C C7H15NS
C -2.1821 1.7960 1.2803
S -3.3162 0.4816 0.8020
C -2.8023 0.2940 -0.9271
C -1.4941 -0.4186 -0.9971
N -0.4113 0.2066 -1.2128
C 0.8180 -0.5668 -1.2052
C 1.7200 -0.1599 -0.0422
C 3.1155 -0.7370 -0.2393
C 1.1365 -0.6107 1.2902
H -2.2541 1.9002 2.3602
H -1.1611 1.5402 1.0061
H -2.4628 2.7335 0.8056
H -3.5887 -0.2858 -1.4079
H -2.7325 1.2729 -1.3971
H -1.5134 -1.4977 -0.8050
H 1.3354 -0.3632 -2.1443
H 0.6212 -1.6475 -1.1520
H 1.7829 0.9312 -0.0520
H 3.5634 -0.3866 -1.1691
H 3.7726 -0.4523 0.5819
H 3.0790 -1.8277 -0.2717
H 0.1198 -0.2474 1.4346
H 1.1098 -1.7016 1.3407
H 1.7446 -0.2535 2.1211

CSC/C=N\CC(C)C, C7H15NS

Rotational constants (GHz): 2.418, 0.649, 0.590

24
CSC/C=N\CC(C)C C7H15NS
C -2.3534 -1.4516 0.1022
S -2.1555 -2.3970 -1.4169
C -0.6945 -1.5674 -2.0921
C 0.4951 -1.8045 -1.2066
N 1.1549 -0.9692 -0.5128
C 0.8039 0.4446 -0.5294
C 1.2957 1.1314 0.7380
C 0.6249 0.5356 1.9674
C 1.0430 2.6298 0.6498
H -2.6057 -0.4153 -0.1150
H -3.1737 -1.9089 0.6500
H -1.4516 -1.4966 0.7099
H -0.9034 -0.5144 -2.2613
H -0.5239 -2.0430 -3.0581
H 0.8007 -2.8474 -1.1379
H 1.2805 0.9071 -1.3984
H -0.2762 0.6096 -0.6214
H 2.3712 0.9510 0.8065
H 0.9993 0.9985 2.8802
H -0.4549 0.7013 1.9282
H 0.8055 -0.5367 2.0267
H 1.5299 3.0683 -0.2216
H 1.4153 3.1406 1.5372
H -0.0272 2.8339 0.5753